**Reaction enthalpies from bond strengths, computed (isolated molecules, 298.15 K, bond dissociation enthalpies in kcal/mol, ±0.5 kcal/mol)**

NCc1c(Br)cccc1[N+](=O)[O-] + [H][H] → Br + NCc1ccccc1[N+](=O)[O-]: ΔH -15.1 kcal/mol
  broken: Br-C in NCc1c(Br)cccc1[N+](=O)[O-] 81.0, H-H in [H][H] 104.1
  formed: Br-H in Br 87.2, C-H in NCc1ccccc1[N+](=O)[O-] 113.0